## Computed conformers of c1ccc(S[C@@H]2CC[C@H]3CCN[C@H]32)cc1 (isolated molecules, atoms numbered as in the SMILES, hydrogens last, ±0.4 kJ/mol)

conformer  shape                               relative energy (kJ/mol)
1          C3-C4-S5-C6 58°; C4-S5-C6-C7 179°   0.00
2          C3-C4-S5-C6 114°; C4-S5-C6-C7 -62°  1.16
3          C3-C4-S5-C6 77°; C4-S5-C6-C7 -179°  3.23
4          C3-C4-S5-C6 112°; C4-S5-C6-C7 -67°  5.64
5          C3-C4-S5-C6 96°; C4-S5-C6-C7 65°    5.92